Electron affinities of radicals (calculated, isolated molecules, 298.15 K, from a machine-learned potential, ±0.5 kcal/mol)

| radical | anion | electron affinity (kcal/mol) |
| --- | --- | --- |
| C=C(C)C[C](O)C(N)=O | C=C(C)C[C-](O)C(N)=O | 23.2 |
| C=C(C)C(C)[O] | C=C(C)C(C)[O-] | 47.5 |
| C#CCC([O])[SiH3] | C#CCC([O-])[SiH3] | 49.1 |
| C#CCCC([O])CC | C#CCCC([O-])CC | 51.6 |
| C=C(C)C(O)[CH]C=O | C=C(C)C(O)[CH-]C=O | 54.4 |
| C#CCC([O])c1ccco1 | C#CCC([O-])c1ccco1 | 58.2 |
| C#CCCC(O)C[O] | C#CCCC(O)C[O-] | 59.1 |
| C=C(C)C([O])CC=O | C=C(C)C([O-])CC=O | 59.9 |
| C#CCCC([O])CO | C#CCCC([O-])CO | 61.1 |
| C#CCC([O])c1ccc(Cl)cc1 | C#CCC([O-])c1ccc(Cl)cc1 | 63.3 |
| C=C(C)CC([O])C(N)=O | C=C(C)CC([O-])C(N)=O | 63.6 |
| [C]#CCCC(O)CC | [C-]#CCCC(O)CC | 76.3 |
| [C]#CCC(O)[SiH3] | [C-]#CCC(O)[SiH3] | 77.7 |
| C=C(C)CC(O)C([NH])=O | C=C(C)CC(O)C([NH-])=O | 77.7 |
| [C]#CCC(O)c1ccco1 | [C-]#CCC(O)c1ccco1 | 78.0 |
| [C]#CCCC(O)CO | [C-]#CCCC(O)CO | 80.0 |
| [C]#CCC(O)c1ccc(Cl)cc1 | [C-]#CCC(O)c1ccc(Cl)cc1 | 80.6 |